Relaxed molecules: computed positions (Å); atoms in no particular order

C1: at (-0.45, -0.13, 2.25)
C2: at (-0.01, -1.40, 1.87)
H3: at (0.67, -2.49, 0.14)
H4: at (-0.74, 0.07, 3.28)
C5: at (-0.20, 0.62, 0.14)
N6: at (-0.55, 0.88, 1.40)
H7: at (1.20, 0.92, -2.42)
H8: at (0.06, -2.21, 2.57)
C9: at (0.32, -1.54, 0.53)
S10: at (-0.35, 2.00, -0.93)
H11: at (-0.48, 0.46, -2.77)
H12: at (0.11, 2.09, -3.22)
C13: at (0.18, 1.28, -2.49)
N14: at (0.23, -0.54, -0.35)

Bonds of each atom but hydrogen, with their lengths:
C1: C2 1.40, H4 1.09, N6 1.32
C2: C1 1.40, H8 1.07, C9 1.39
C5: N6 1.33, S10 1.75, N14 1.33
N6: C1 1.32, C5 1.33
C9: C2 1.39, H3 1.08, N14 1.34
S10: C5 1.75, C13 1.80
C13: H7 1.08, S10 1.80, H11 1.09, H12 1.09
N14: C5 1.33, C9 1.34

Aromatic bonds: C1:C2, C1:N6, C2:C9, C5:N6, C5:N14, C9:N14

SMILES: CSc1ncccn1

Atoms in the order of the SMILES: C13, S10, C5, N14, C9, C2, C1, N6


C1: at (-0.22, -1.56, -1.14)
H2: at (1.74, 2.32, 1.07)
H3: at (-2.20, 3.36, 0.45)
H4: at (0.75, -4.00, -1.65)
H5: at (-1.13, -2.14, -1.18)
C6: at (0.51, 1.11, 2.24)
O7: at (0.81, -1.95, -1.94)
S8: at (1.36, 0.46, -0.27)
C9: at (-0.26, 2.58, 0.39)
C10: at (0.67, -3.27, -2.45)
C11: at (-1.46, 2.74, 0.93)
H12: at (1.48, -3.41, -3.15)
C13: at (0.84, 1.72, 0.95)
H14: at (-0.29, -3.39, -2.96)
H15: at (-0.02, 0.14, 4.22)
H16: at (-0.95, -0.16, 0.24)
H17: at (-1.73, 2.25, 1.86)
H18: at (0.00, 3.07, -0.54)
C19: at (-0.11, -0.48, -0.36)
C20: at (0.22, 0.60, 3.29)

Bonds of each atom but hydrogen, with their lengths:
C1: H5 1.08, O7 1.36, C19 1.34
C6: C13 1.46, C20 1.20
O7: C1 1.36, C10 1.42
S8: C13 1.83, C19 1.75
C9: C11 1.33, C13 1.50, H18 1.08
C10: H4 1.09, O7 1.42, H12 1.08, H14 1.09
C11: H3 1.08, C9 1.33, H17 1.09
C13: H2 1.09, C6 1.46, S8 1.83, C9 1.50
C19: C1 1.34, S8 1.75, H16 1.08
C20: C6 1.20, H15 1.06

Double bonds: C1=C19, C9=C11
Triple bond: C6#C20

SMILES: C#C[C@H](C=C)S/C=C\OC

Atoms in the order of the SMILES: C20, C6, C13, C9, C11, S8, C19, C1, O7, C10


C1: at (0.93, -0.75, 2.24)
C2: at (0.26, 0.57, -1.78)
H3: at (-0.65, -2.10, 2.29)
H4: at (2.11, 0.86, -0.73)
H5: at (0.83, -3.74, 1.00)
C6: at (1.26, 1.65, 1.72)
C7: at (-0.96, 1.45, 0.54)
H8: at (-0.10, -1.66, -0.64)
C9: at (1.53, 0.38, 2.51)
H10: at (2.26, 0.44, 3.31)
H11: at (-2.97, -0.03, -2.64)
C12: at (0.31, -1.83, 1.85)
C13: at (0.82, -2.68, 0.72)
H14: at (2.22, 2.08, 1.43)
C15: at (-1.96, 0.26, -2.93)
H16: at (0.76, 2.38, 2.36)
H17: at (-1.45, 1.77, 1.45)
C18: at (-1.73, 1.08, -0.56)
H19: at (-2.04, 1.10, -3.63)
H20: at (1.84, -2.38, 0.47)
H21: at (-2.81, 1.14, -0.50)
C22: at (-1.13, 0.64, -1.74)
H23: at (-1.51, -0.57, -3.47)
C24: at (0.43, 1.38, 0.50)
C25: at (1.03, 0.94, -0.68)
O26: at (-0.04, -2.59, -0.40)
H27: at (0.75, 0.23, -2.69)

Bonds of each atom but hydrogen, with their lengths:
C1: C9 1.31, C12 1.30
C2: C22 1.39, C25 1.39, H27 1.09
C6: C9 1.52, H14 1.09, H16 1.09, C24 1.50
C7: H17 1.08, C18 1.39, C24 1.39
C9: C1 1.31, C6 1.52, H10 1.08
C12: C1 1.30, H3 1.09, C13 1.50
C13: H5 1.10, C12 1.50, H20 1.09, O26 1.41
C15: H11 1.09, H19 1.10, C22 1.50, H23 1.09
C18: C7 1.39, H21 1.08, C22 1.39
C22: C2 1.39, C15 1.50, C18 1.39
C24: C6 1.50, C7 1.39, C25 1.39
C25: C2 1.39, H4 1.08, C24 1.39
O26: H8 0.96, C13 1.41

Double bonds: C1=C9, C1=C12
Aromatic bonds: C2:C22, C2:C25, C7:C18, C7:C24, C18:C22, C24:C25

SMILES: Cc1ccc(CC=C=CCO)cc1

Atoms in the order of the SMILES: C15, C22, C2, C25, C24, C6, C9, C1, C12, C13, O26, C7, C18


C1: at (0.22, -1.23, -0.69)
H2: at (0.63, 1.03, 1.48)
H3: at (1.01, -0.87, 2.95)
C4: at (0.22, 0.17, -1.22)
C5: at (-1.17, -0.14, 1.58)
H6: at (-1.87, -0.49, 2.34)
H7: at (-0.54, 0.80, -0.76)
C8: at (-0.08, 0.69, 2.24)
O9: at (-0.32, 1.43, -3.34)
H10: at (-0.32, 1.40, -4.30)
O11: at (0.77, -2.14, -1.29)
S12: at (-0.57, -1.67, 0.83)
H13: at (0.76, -1.53, -3.09)
B14: at (0.12, 0.25, -2.81)
H15: at (-0.55, 1.58, 2.66)
H16: at (1.18, 0.61, -0.95)
O17: at (0.48, -0.77, -3.62)
H18: at (-1.73, 0.44, 0.84)
N19: at (0.53, -0.06, 3.32)
H20: at (1.21, 0.50, 3.81)

Bonds of each atom but hydrogen, with their lengths:
C1: C4 1.50, O11 1.22, S12 1.77
C4: C1 1.50, H7 1.09, B14 1.60, H16 1.09
C5: H6 1.09, C8 1.52, S12 1.81, H18 1.09
C8: H2 1.09, C5 1.52, H15 1.09, N19 1.45
O9: H10 0.96, B14 1.37
O11: C1 1.22
S12: C1 1.77, C5 1.81
B14: C4 1.60, O9 1.37, O17 1.35
O17: H13 0.97, B14 1.35
N19: H3 1.01, C8 1.45, H20 1.01

Double bond: C1=O11

SMILES: NCCSC(=O)CB(O)O

Atoms in the order of the SMILES: N19, C8, C5, S12, C1, O11, C4, B14, O9, O17


C1: at (-2.54, 1.36, -0.64)
O2: at (1.90, 0.45, -0.65)
H3: at (0.65, -1.45, -1.95)
H4: at (-0.34, -1.90, -0.55)
H5: at (-3.31, 0.96, -1.31)
H6: at (2.11, -0.26, 3.14)
C7: at (1.15, -0.38, -0.19)
H8: at (-3.00, 1.67, 0.30)
H9: at (1.95, 1.10, 2.03)
H10: at (-1.64, -0.53, -2.19)
H11: at (1.34, -1.83, 1.34)
H12: at (3.17, -0.12, 1.73)
C13: at (1.16, -0.75, 1.27)
H14: at (0.13, -0.61, 1.63)
H15: at (-0.44, 0.77, -2.02)
C16: at (-0.92, -0.07, -1.50)
H17: at (-2.08, 2.24, -1.12)
C18: at (2.16, 0.04, 2.10)
O19: at (-1.57, 0.39, -0.34)
C20: at (0.13, -1.07, -1.07)

Bonds of each atom but hydrogen, with their lengths:
C1: H5 1.10, H8 1.09, H17 1.10, O19 1.40
O2: C7 1.21
C7: O2 1.21, C13 1.51, C20 1.51
C13: C7 1.51, H11 1.10, H14 1.10, C18 1.52
C16: H10 1.10, H15 1.10, O19 1.41, C20 1.51
C18: H6 1.08, H9 1.08, H12 1.09, C13 1.52
O19: C1 1.40, C16 1.41
C20: H3 1.09, H4 1.09, C7 1.51, C16 1.51

Double bond: O2=C7

SMILES: CCC(=O)CCOC

Atoms in the order of the SMILES: C18, C13, C7, O2, C20, C16, O19, C1


H1: at (0.70, 3.09, 1.47)
C2: at (-0.37, 3.01, 1.31)
H3: at (-1.23, -2.07, -1.77)
C4: at (0.06, -0.87, 0.54)
C5: at (-0.16, 0.44, 0.46)
O6: at (-0.63, -3.73, -0.80)
H7: at (0.13, 1.00, -0.43)
C8: at (0.63, -1.70, -0.59)
C9: at (1.15, -0.87, -1.68)
H10: at (-0.89, 3.69, 1.98)
H11: at (-0.21, -1.43, 1.42)
H12: at (1.41, -2.36, -0.23)
S13: at (-0.96, 1.35, 1.71)
C14: at (-0.51, -2.58, -1.12)
N15: at (1.52, -0.21, -2.55)
H16: at (-0.62, 3.26, 0.28)

Bonds of each atom but hydrogen, with their lengths:
C2: H1 1.08, H10 1.09, S13 1.81, H16 1.09
C4: C5 1.33, C8 1.51, H11 1.08
C5: C4 1.33, H7 1.09, S13 1.74
O6: C14 1.20
C8: C4 1.51, C9 1.47, H12 1.08, C14 1.53
C9: C8 1.47, N15 1.15
S13: C2 1.81, C5 1.74
C14: H3 1.10, O6 1.20, C8 1.53
N15: C9 1.15

Double bonds: C4=C5, O6=C14
Triple bond: C9#N15

SMILES: CS/C=C/[C@H](C#N)C=O

Atoms in the order of the SMILES: C2, S13, C5, C4, C8, C9, N15, C14, O6